## Proton affinities (calculated, isolated molecules, 298.15 K, ±0.4 kcal/mol)

### FC(Br)CCS

ion formed: atom; proton affinity (kcal/mol)
FC(Br)CC[SH2+]: S; 187.8

### FCCCC(S)Br

FCCCC([SH2+])Br: S; 188.2

### NCC(Br)CCCl

[NH3+]CC(Br)CCCl: N; 218.9

### NCCCC(Br)CO

[NH3+]CCCC(Br)CO: N; 225.5